Conformers of C[C@@H]1C(=O)OC[C@@H]1CC(=O)O (computed, isolated molecules, atoms numbered as in the SMILES, hydrogens last, machine-learned potential, ±0.004 eV)

conformer  shape                                                    energy above the lowest (eV)
1          C6-C7-C8-C9 168°; C7-C8-C9-O10 -22°; C8-C9-O11-H21 177°  0.000
2          C6-C7-C8-C9 177°; C7-C8-C9-O10 -2°; C8-C9-O11-H21 180°   0.016
3          C6-C7-C8-C9 66°; C7-C8-C9-O10 -3°; C8-C9-O11-H21 180°    0.022
4          C6-C7-C8-C9 178°; C7-C8-C9-O10 107°; C8-C9-O11-H21 178°  0.055